Calculated enthalpies of isomers (isolated molecules, 298.15 K):

C5H10BrNO2 (±0.008 eV)

| isomer | relative enthalpy (eV) |
| --- | --- |
| COC/N=C(\CBr)OC | 0.000 |
| COC/N=C(/CBr)OC | 0.141 |

C7H11NO3S (±0.02 eV)

| isomer | relative enthalpy (eV) |
| --- | --- |
| COC(=O)[C@@H]1CC(=O)N(SC)C1 | 0.000 |
| CS(=O)(=O)O[C@@H]1CCC[C@@H]1C#N | 0.510 |
| C=C[C@@H]1CC(=O)N(S(C)(=O)=O)C1 | 0.656 |
| CC(=O)O[C@@H](CC#N)C[S@@](C)=O | 0.741 |
| O=S(=O)(CCCO)c1ccc[nH]1 | 0.743 |

C13H18O3 (±0.03 eV)

| isomer | relative enthalpy (eV) |
| --- | --- |
| CC(=O)O[C@@H](CCO)CCc1ccccc1 | 0.000 |
| CC(=O)O[C@@H](CCCO)Cc1ccccc1 | 0.112 |
| CC(=O)O[C@@H](COc1ccccc1)C(C)C | 0.348 |
| C=C[C@@H](OC(=O)CC(C)(C)C)c1ccco1 | 1.288 |

C16H22BrNO (±0.013 eV)

| isomer | relative enthalpy (eV) |
| --- | --- |
| CC[C@@H]1CCCC[C@@]1(C=O)[C@@H](C)c1cncc(Br)c1 | 0.000 |
| CC[C@@H]1CCCC[C@]1(C=O)[C@H](C)c1cncc(Br)c1 | 0.027 |
| CC[C@@H]1CCCC[C@@]1(C=O)[C@H](C)c1cncc(Br)c1 | 0.047 |
| CC[C@@H]1CCCC[C@]1(C=O)[C@@H](C)c1cncc(Br)c1 | 0.090 |

C16H23BN2O4S (±0.04 eV)

| isomer | relative enthalpy (eV) |
| --- | --- |
| CC(=O)N[C@@]12CCN[C@@H]1[C@H](COc1ccccc1)S[C@@H](B(O)O)C2 | 0.000 |
| O=C[C@@]1(S)CCC[C@@H]1/C=C\O[C@@H]1Cc2nc[nH]c2C[C@@H](B(O)O)C1 | 0.967 |

C6H10S (±0.014 eV)

| isomer | relative enthalpy (eV) |
| --- | --- |
| S/C=C\C1CCC1 | 0.000 |
| SC/C=C/C1CC1 | 0.105 |
| C#CCC[C@@H](C)S | 0.253 |
| CC(C)C1=C[C@@H]1S | 0.902 |
| CCC1=C[C@@H]1SC | 1.049 |